Reaction enthalpies from bond strengths, calculated (isolated molecules, 298.15 K, bond dissociation enthalpies in kJ/mol, ±2 kJ/mol)

NC(=O)CC#CCC(F)(F)F + C -> CCC#CCC(F)(F)F + NC=O
Broken: C-C in NC(=O)CC#CCC(F)(F)F 322.8, C-H in C 438.0
Formed: C-C in CCC#CCC(F)(F)F 331.4, C-H in NC=O 392.6
ΔH = 760.8 - 724.0 = 36.8 kJ/mol

N#CCC(N)CC#N + ClCl -> N#CCC(N)C(Cl)C#N + Cl
Broken: C-H in N#CCC(N)CC#N 396.9, Cl-Cl in ClCl 242.0
Formed: C-Cl in N#CCC(N)C(Cl)C#N 308.9, H-Cl in Cl 431.1
ΔH = 638.9 - 740.0 = -101.1 kJ/mol